Electron affinities of radicals (calculated, gas phase, 298.15 K, from a machine-learned potential, ±1.9 kJ/mol)

radical	anion	electron affinity (kJ/mol)
[O]N=Cc1ncsn1	[O-]N=Cc1ncsn1	203